Computed geometry and vibrations (gas phase, Å, at the energy minimum):

**CN(c1ccccn1)[C@@H]1CCCCC[C@H]2OCCC[C@H]12, C17H26N2O**

Frequencies (harmonic, cm-1): 21, 34, 66, 98, 114, 142, 155, 167, 192, 210, 234, 255, 269, 304, 312, 324, 348, 364, 387, 391, 421, 446, 462, 488, 508, 528, 534, 587, 608, 630, 681, 746, 750, 775, 782, 816, 827, 853, 855, 880, 888, 901, 922, 956, 958, 980, 985, 994, 998, 1001, 1032, 1048, 1067, 1073, 1074, 1116, 1117, 1124, 1132, 1135, 1144, 1148, 1155, 1168, 1180, 1199, 1210, 1236, 1248, 1259, 1272, 1285, 1303, 1307, 1309, 1318, 1330, 1345, 1358, 1369, 1373, 1378, 1380, 1385, 1393, 1398, 1400, 1406, 1416, 1426, 1448, 1458, 1481, 1484, 1485, 1490, 1495, 1498, 1505, 1507, 1509, 1516, 1526, 1536, 1610, 1648, 2964, 2972, 3003, 3007, 3020, 3026, 3035, 3037, 3040, 3042, 3053, 3055, 3060, 3071, 3078, 3081, 3083, 3088, 3094, 3101, 3103, 3163, 3173, 3186, 3218, 3230
Zero-point energy: 259.2 kcal/mol
Entropy at 298.15 K (vibrations below 60 cm^-1 counted as 60): 557.5 J/(mol K)
Rotational constants (GHz): 0.560, 0.232, 0.197

46
CN(c1ccccn1)[C@@H]1CCCCC[C@H]2OCCC[C@H]12
C 1.18 0.00 3.36
H 1.72 0.90 3.03
H 2.90 -2.35 1.41
C 1.96 -1.25 2.96
C -0.72 -0.92 -2.32
H -1.55 0.85 1.33
H -0.66 -0.90 -6.16
H 1.24 -2.53 -0.12
H -0.17 4.03 -0.65
C -0.71 -0.92 -5.08
N -0.70 -0.90 -0.95
H -2.06 -2.44 -0.46
H 1.27 -0.41 -0.99
H -1.80 3.14 0.96
H 1.45 1.01 0.88
N 0.38 -0.51 -2.97
C 0.14 1.89 -0.56
H -0.85 1.70 -0.98
H -0.91 0.45 3.66
C 2.24 -1.48 1.48
H 1.16 3.54 0.38
H 2.81 -0.65 1.07
O -0.39 2.29 2.20
C -1.86 -1.36 -3.02
C 0.15 3.28 0.07
H 1.42 -2.13 3.35
H 0.21 -2.16 1.23
H 1.18 0.04 4.45
H -1.68 -1.31 0.83
H -2.74 -1.71 -2.50
C -0.76 3.30 1.28
C -0.27 0.06 2.87
H 2.92 -1.24 3.49
H -0.63 -0.95 2.65
C 0.52 -0.55 -0.22
H 0.85 1.82 -1.38
C 0.37 -0.51 -4.31
C 0.44 0.81 0.49
H 1.28 -0.17 -4.78
C -0.51 0.97 1.67
H -2.74 -0.80 -0.47
H -0.71 4.24 1.81
C -1.85 -1.39 -0.24
H -2.72 -1.69 -4.95
C -1.84 -1.35 -4.40
C 1.01 -1.75 0.61

**CN(c1ccccn1)[C@@H]1CN[C@H]2CCCN[C@@H]2C1, C14H22N4**

Frequencies (harmonic, cm-1): 9, 46, 64, 117, 121, 131, 152, 181, 220, 248, 273, 285, 334, 350, 375, 380, 418, 429, 458, 469, 486, 528, 531, 562, 588, 629, 664, 747, 765, 775, 782, 822, 847, 857, 876, 895, 902, 932, 940, 979, 989, 997, 1001, 1017, 1034, 1044, 1072, 1086, 1104, 1117, 1128, 1141, 1147, 1157, 1166, 1173, 1182, 1195, 1204, 1217, 1253, 1263, 1276, 1294, 1298, 1304, 1329, 1336, 1340, 1357, 1371, 1375, 1379, 1391, 1399, 1410, 1417, 1436, 1449, 1480, 1482, 1485, 1490, 1495, 1499, 1499, 1503, 1507, 1517, 1546, 1609, 1648, 2882, 2938, 3011, 3020, 3022, 3024, 3030, 3031, 3067, 3072, 3078, 3084, 3089, 3092, 3097, 3164, 3167, 3186, 3215, 3220, 3488, 3522
Zero-point energy: 223.4 kcal/mol
Entropy at 298.15 K (vibrations below 60 cm^-1 counted as 60): 524.8 J/(mol K)
Rotational constants (GHz): 1.168, 0.189, 0.179

40
CN(c1ccccn1)[C@@H]1CN[C@H]2CCCN[C@@H]2C1
H -0.01 -1.79 2.31
C 3.14 3.00 -0.06
C 1.35 1.38 0.04
C -0.48 -0.31 0.16
H -5.50 -2.34 1.84
H 0.97 -1.89 0.09
C -3.08 -1.07 -0.80
H 4.67 1.49 -0.19
H 1.81 -1.11 -2.10
N -1.44 -1.02 0.99
C -4.39 -1.32 -1.17
H 3.75 3.65 0.56
C -2.71 -1.27 0.55
N 2.17 2.32 0.79
H 2.58 1.61 -2.42
H 0.95 0.14 1.73
H 2.76 -0.22 0.00
H 4.67 2.62 -1.54
C -1.04 -1.44 2.33
N 1.28 -0.50 -1.50
H -0.25 1.40 1.47
C 3.16 1.07 -1.67
N -3.58 -1.73 1.46
H 2.67 1.81 1.52
H -6.33 -1.99 -0.47
H 0.79 1.96 -0.70
C 4.02 2.05 -0.87
H -4.69 -1.18 -2.20
H -1.13 -0.64 3.06
H 3.78 0.34 -2.19
C -5.31 -1.78 -0.22
H 2.58 3.64 -0.75
C 2.18 0.36 -0.74
C 0.38 0.67 0.96
H -1.04 0.28 -0.56
C 0.41 -1.27 -0.62
H -0.21 -1.93 -1.23
C -4.84 -1.97 1.06
H -2.37 -0.76 -1.54
H -1.69 -2.25 2.64

**CN(c1ccccn1)[C@@H]1CN[C@H]2CCCN[C@H]2C1, C14H22N4**

Frequencies (harmonic, cm-1): 34, 42, 50, 116, 137, 148, 162, 190, 228, 248, 297, 310, 333, 349, 381, 398, 411, 419, 456, 494, 504, 532, 540, 623, 648, 658, 682, 745, 746, 753, 785, 802, 843, 856, 866, 880, 889, 917, 953, 975, 979, 997, 998, 1009, 1021, 1044, 1066, 1069, 1081, 1096, 1115, 1119, 1147, 1154, 1158, 1173, 1177, 1191, 1198, 1208, 1250, 1272, 1288, 1295, 1307, 1325, 1342, 1345, 1354, 1356, 1368, 1371, 1374, 1390, 1406, 1413, 1421, 1433, 1460, 1474, 1482, 1485, 1489, 1497, 1505, 1512, 1513, 1520, 1525, 1539, 1609, 1648, 2926, 2931, 2989, 2997, 3016, 3027, 3036, 3038, 3058, 3064, 3077, 3081, 3083, 3090, 3137, 3142, 3162, 3186, 3216, 3228, 3522, 3539
Zero-point energy: 223.7 kcal/mol
Entropy at 298.15 K (vibrations below 60 cm^-1 counted as 60): 518.9 J/(mol K)
Rotational constants (GHz): 1.124, 0.220, 0.197

40
CN(c1ccccn1)[C@@H]1CN[C@H]2CCCN[C@H]2C1
C 0.92 0.37 0.30
H -1.86 -0.36 -1.52
C 0.52 -1.65 -2.07
C -0.55 3.73 -0.82
H 0.43 -3.65 3.21
H 1.02 2.48 -1.51
H -0.79 -0.77 0.90
H -0.98 4.01 -1.79
H 0.05 -2.42 -2.68
H -0.18 1.61 2.32
N -0.51 1.98 1.43
H 1.66 0.28 -0.51
N 0.06 -1.73 -0.69
C -1.35 0.32 -0.84
H 0.23 4.47 -0.61
C 1.17 -4.93 1.65
H 1.38 -0.01 1.21
H -1.70 3.38 2.40
C 1.37 -5.01 0.28
H -1.40 1.82 -2.22
H 1.81 -5.90 -0.17
H -1.98 4.82 0.38
C -0.97 3.35 1.59
H -2.08 0.72 -0.14
C -1.60 3.80 0.28
C 0.61 -3.77 2.15
H 1.18 -4.00 -1.59
H -2.44 3.15 0.05
H -0.15 4.04 1.85
N -0.71 1.36 -1.65
C 0.46 -2.80 0.07
H 1.43 -5.75 2.32
H 1.61 -1.76 -2.14
H 0.25 -0.67 -2.47
C 1.03 -3.94 -0.53
C 0.55 1.84 0.43
C 0.10 2.36 -0.94
N 0.27 -2.72 1.40
C -0.32 -0.48 -0.03
H 1.44 2.42 0.71